Bond lengths and angles, calculated (gas phase, atoms numbered as in the SMILES, hydrogens last)

**CS/C=C\Cc1ccc(C(F)(F)F)cc1**

bond: length (Å)
- C1-S2: 1.801
- S2-C3: 1.752
- C3=C4: 1.337
- C4-C5: 1.500
- C5-C6: 1.511
- C6:C7: 1.396
- C7:C8: 1.387
- C8:C9: 1.392
- C9-C10: 1.498
- C10-F11: 1.343
- C10-F12: 1.337
- C10-F13: 1.339
- C9:C14: 1.389
- C14:C15: 1.390
- C15:C6: 1.393
- C1-H16: 1.087
- C1-H17: 1.086
- C1-H18: 1.087
- C3-H19: 1.083
- C4-H20: 1.083
- C5-H21: 1.092
- C5-H22: 1.091
- C7-H23: 1.083
- C8-H24: 1.080
- C14-H25: 1.080
- C15-H26: 1.082

angle: value (degrees)
- C1-S2-C3: 99.4
- S2-C3-C4: 124.2
- C3-C4-C5: 124.9
- C4-C5-C6: 112.2
- C5-C6-C7: 120.3
- C5-C6-C15: 120.9
- C7-C6-C15: 118.8
- C6-C7-C8: 120.7
- C7-C8-C9: 119.7
- C8-C9-C10: 120.1
- C8-C9-C14: 120.2
- C10-C9-C14: 119.6
- C9-C10-F11: 111.8
- C9-C10-F12: 112.1

**CC(C)(C)[C@@H]1C(=O)NC(=O)[C@H]1CCO**

bond: length (Å)
- C1-C2: 1.529
- C2-C3: 1.528
- C2-C4: 1.528
- C2-C5: 1.551
- C5-C6: 1.524
- C6=O7: 1.205
- C6-N8: 1.389
- N8-C9: 1.375
- C9=O10: 1.212
- C9-C11: 1.514
- C11-C12: 1.534
- C12-C13: 1.526
- C13-O14: 1.415
- C11-C5: 1.539
- C1-H15: 1.091
- C1-H16: 1.090
- C1-H17: 1.090
- C3-H18: 1.091
- C3-H19: 1.090
- C3-H20: 1.091
- C4-H21: 1.091
- C4-H22: 1.087
- C4-H23: 1.091
- C5-H24: 1.092
- N8-H25: 1.008
- C11-H26: 1.088
- C12-H27: 1.092
- C12-H28: 1.094
- C13-H29: 1.092
- C13-H30: 1.089
- O14-H31: 0.963

angle: value (degrees)
- C1-C2-C3: 109.9
- C1-C2-C4: 108.2
- C1-C2-C5: 108.5
- C3-C2-C4: 109.4
- C3-C2-C5: 110.8
- C4-C2-C5: 110.0
- C2-C5-C6: 112.2
- C2-C5-C11: 114.9
- C6-C5-C11: 104.0
- C5-C6-O7: 128.6
- C5-C6-N8: 107.6
- O7-C6-N8: 123.8
- C6-N8-C9: 114.2
- N8-C9-O10: 124.9

**COc1cc2nc(/C=N/O)ccc2cc1[C@@H](N)[C@@H](O)Cl**

bond: length (Å)
- C1-O2: 1.421
- O2-C3: 1.368
- C3:C4: 1.370
- C4:C5: 1.415
- C5:N6: 1.360
- N6:C7: 1.320
- C7-C8: 1.467
- C8=N9: 1.277
- N9-O10: 1.393
- C7:C11: 1.418
- C11:C12: 1.366
- C12:C13: 1.413
- C13:C14: 1.415
- C14:C15: 1.369
- C15-C16: 1.514
- C16-N17: 1.453
- C16-C18: 1.541
- C18-O19: 1.369
- C18-Cl20: 1.830
- C15:C3: 1.427
- C13:C5: 1.412
- C1-H21: 1.089
- C1-H22: 1.090
- C1-H23: 1.084
- C4-H24: 1.078
- C8-H25: 1.085
- O10-H26: 0.960
- C11-H27: 1.079
- C12-H28: 1.082
- C14-H29: 1.081
- C16-H30: 1.090
- N17-H31: 1.013
- N17-H32: 1.012
- C18-H33: 1.088
- O19-H34: 0.966

angle: value (degrees)
- C1-O2-C3: 117.0
- O2-C3-C4: 123.5
- O2-C3-C15: 114.9
- C4-C3-C15: 121.7
- C3-C4-C5: 119.8
- C4-C5-N6: 117.9
- C4-C5-C13: 119.4
- N6-C5-C13: 122.7
- C5-N6-C7: 117.8
- N6-C7-C8: 114.8
- N6-C7-C11: 123.8
- C8-C7-C11: 121.3
- C7-C8-N9: 120.1
- C8-N9-O10: 110.6

**COc1cc2nc(/C=N\O)ccc2cc1[C@@H](N)[C@@H](O)Cl**

bond: length (Å)
- C1-O2: 1.422
- O2-C3: 1.363
- C3:C4: 1.371
- C4:C5: 1.415
- C5:N6: 1.359
- N6:C7: 1.327
- C7-C8: 1.463
- C8=N9: 1.290
- N9-O10: 1.363
- C7:C11: 1.417
- C11:C12: 1.367
- C12:C13: 1.411
- C13:C14: 1.415
- C14:C15: 1.369
- C15-C16: 1.513
- C16-N17: 1.456
- C16-C18: 1.530
- C18-O19: 1.371
- C18-Cl20: 1.827
- C15:C3: 1.428
- C13:C5: 1.412
- C1-H21: 1.084
- C1-H22: 1.090
- C1-H23: 1.090
- C4-H24: 1.079
- C8-H25: 1.082
- O10-H26: 0.986
- C11-H27: 1.080
- C12-H28: 1.082
- C14-H29: 1.082
- C16-H30: 1.095
- N17-H31: 1.012
- N17-H32: 1.012
- C18-H33: 1.086
- O19-H34: 0.965

angle: value (degrees)
- C1-O2-C3: 117.0
- O2-C3-C4: 123.6
- O2-C3-C15: 115.0
- C4-C3-C15: 121.4
- C3-C4-C5: 119.7
- C4-C5-N6: 118.1
- C4-C5-C13: 119.7
- N6-C5-C13: 122.1
- C5-N6-C7: 118.8
- N6-C7-C8: 118.8
- N6-C7-C11: 122.6
- C8-C7-C11: 118.7
- C7-C8-N9: 129.4
- C8-N9-O10: 117.8

**CC(C)[C@@H]1CCN[C@@H](C=O)[C@@H]1NS(=O)(=O)[C@@H]1CC[C@@H]2COC[C@@H]2C1**

bond: length (Å)
- C1-C2: 1.527
- C2-C3: 1.527
- C2-C4: 1.539
- C4-C5: 1.528
- C5-C6: 1.521
- C6-N7: 1.465
- N7-C8: 1.449
- C8-C9: 1.517
- C9=O10: 1.207
- C8-C11: 1.536
- C11-N12: 1.469
- N12-S13: 1.648
- S13=O14: 1.435
- S13=O15: 1.431
- S13-C16: 1.780
- C16-C17: 1.522
- C17-C18: 1.527
- C18-C19: 1.525
- C19-C20: 1.531
- C20-O21: 1.428
- O21-C22: 1.426
- C22-C23: 1.520
- C23-C24: 1.528
- C11-C4: 1.535
- C24-C16: 1.526
- C23-C19: 1.534
- C1-H25: 1.090
- C1-H26: 1.091
- C1-H27: 1.090
- C2-H28: 1.095
- C3-H29: 1.091
- C3-H30: 1.087
- C3-H31: 1.091
- C4-H32: 1.099
- C5-H33: 1.092
- C5-H34: 1.091
- C6-H35: 1.089
- C6-H36: 1.095
- N7-H37: 1.011
- C8-H38: 1.096
- C9-H39: 1.107
- C11-H40: 1.090
- N12-H41: 1.016
- C16-H42: 1.094
- C17-H43: 1.089
- C17-H44: 1.091
- C18-H45: 1.092
- C18-H46: 1.093
- C19-H47: 1.092
- C20-H48: 1.091
- C20-H49: 1.093
- C22-H50: 1.089
- C22-H51: 1.095
- C23-H52: 1.092
- C24-H53: 1.093
- C24-H54: 1.090

angle: value (degrees)
- C1-C2-C3: 109.5
- C1-C2-C4: 110.2
- C3-C2-C4: 114.6
- C2-C4-C5: 114.6
- C2-C4-C11: 114.7
- C5-C4-C11: 109.9
- C4-C5-C6: 110.2
- C5-C6-N7: 109.3
- C6-N7-C8: 113.3
- N7-C8-C9: 115.8
- N7-C8-C11: 108.7
- C9-C8-C11: 111.5
- C8-C9-O10: 124.1
- C8-C11-N12: 109.2

**CC(C)[C@@H]1CCN[C@@H](C=O)[C@@H]1NS(=O)(=O)[C@@H]1CC[C@H]2COC[C@@H]2C1**

bond: length (Å)
- C1-C2: 1.527
- C2-C3: 1.526
- C2-C4: 1.536
- C4-C5: 1.532
- C5-C6: 1.525
- C6-N7: 1.462
- N7-C8: 1.453
- C8-C9: 1.517
- C9=O10: 1.206
- C8-C11: 1.533
- C11-N12: 1.471
- N12-S13: 1.637
- S13=O14: 1.432
- S13=O15: 1.431
- S13-C16: 1.783
- C16-C17: 1.529
- C17-C18: 1.532
- C18-C19: 1.514
- C19-C20: 1.515
- C20-O21: 1.433
- O21-C22: 1.433
- C22-C23: 1.515
- C23-C24: 1.516
- C11-C4: 1.536
- C24-C16: 1.536
- C23-C19: 1.523
- C1-H25: 1.089
- C1-H26: 1.088
- C1-H27: 1.092
- C2-H28: 1.096
- C3-H29: 1.090
- C3-H30: 1.088
- C3-H31: 1.092
- C4-H32: 1.096
- C5-H33: 1.096
- C5-H34: 1.090
- C6-H35: 1.089
- C6-H36: 1.094
- N7-H37: 1.012
- C8-H38: 1.096
- C9-H39: 1.104
- C11-H40: 1.088
- N12-H41: 1.009
- C16-H42: 1.095
- C17-H43: 1.092
- C17-H44: 1.090
- C18-H45: 1.091
- C18-H46: 1.094
- C19-H47: 1.097
- C20-H48: 1.095
- C20-H49: 1.089
- C22-H50: 1.095
- C22-H51: 1.089
- C23-H52: 1.097
- C24-H53: 1.089
- C24-H54: 1.093

angle: value (degrees)
- C1-C2-C3: 109.6
- C1-C2-C4: 111.0
- C3-C2-C4: 111.6
- C2-C4-C5: 113.5
- C2-C4-C11: 113.2
- C5-C4-C11: 109.7
- C4-C5-C6: 111.3
- C5-C6-N7: 114.1
- C6-N7-C8: 111.4
- N7-C8-C9: 108.6
- N7-C8-C11: 114.9
- C9-C8-C11: 112.7
- C8-C9-O10: 124.4
- C8-C11-N12: 108.7